Reaction thermochemistry (calculated, gas phase, 298.15 K, from a machine-learned potential, ±3 kJ/mol)

reaction	heat of reaction (kJ/mol)	ΔG (kJ/mol)
C1CC2OCSCC2N1 + hydrogen peroxide, OO = O=S1COC2CCNC2C1 + water, O	-201.1	-194.9
C1CC2OCSCC2N1 + chlorine, ClCl = ClC1SCOC2CCNC21 + hydrogen chloride, Cl	-109.2	-107.2
C1CC2OCSCC2O1 + chlorine, ClCl = ClC12CCOC1CSCO2 + hydrogen chloride, Cl	-141.7	-138.2
C1CC2OCSCC2O1 + hydrogen peroxide, OO = O=S1COC2CCOC2C1 + water, O	-209.0	-203.8
C1CC2SC2CCS1 + hydrogen peroxide, OO = O=S1C2CCSCCC21 + water, O	-209.3	-204.1
C1CC2SC2CCS1 + chlorine, ClCl = ClC1CC2SC2CCS1 + hydrogen chloride, Cl	-121.8	-119.1
C1CC2SC2CO1 + hydrogen peroxide, OO = O=S1C2CCOCC21 + water, O	-209.5	-203.9
C1CC2SC2CO1 + chlorine, ClCl = ClC1OCCC2SC12 + hydrogen chloride, Cl	-136.3	-133.4